**Bond strengths of CS(=O)(=O)c1cccc2cc(C(=O)O)[nH]c12, computed (gas phase, 298.15 K, from a machine-learned potential, ±0.6 kcal/mol)**

bond,radicals formed,bond dissociation enthalpy (kcal/mol)
C-H,CS(=O)(=O)c1cccc2[c]c(C(=O)O)[nH]c12 + hydrogen atom ([H]),121.0
C-H,CS(=O)(=O)c1[c]ccc2cc(C(=O)O)[nH]c12 + hydrogen atom ([H]),114.7
C-C,CS(=O)(=O)c1cccc2c[c][nH]c12 + O=[C]O,114.2
C-H,CS(=O)(=O)c1c[c]cc2cc(C(=O)O)[nH]c12 + hydrogen atom ([H]),113.8
C-H,CS(=O)(=O)c1cc[c]c2cc(C(=O)O)[nH]c12 + hydrogen atom ([H]),113.5
O-H,CS(=O)(=O)c1cccc2cc(C([O])=O)[nH]c12 + hydrogen atom ([H]),111.7
C-O,CS(=O)(=O)c1cccc2cc([C]=O)[nH]c12 + hydroxyl radical ([OH]),110.2
C-H,[CH2]S(=O)(=O)c1cccc2cc(C(=O)O)[nH]c12 + hydrogen atom ([H]),104.1
N-H,CS(=O)(=O)c1cccc2c1[N]C(C(=O)O)=C2 + hydrogen atom ([H]),100.3
C-S,C[S](=O)=O + O=C(O)c1cc2ccc[c]c2[nH]1,86.6
C-S,methyl radical ([CH3]) + O=C(O)c1cc2cccc([S](=O)=O)c2[nH]1,72.4